Calculated geometry (gas phase, Å, at the energy minimum):

14
C4H6BrNO2
H -2.05 2.41 0.09
Br 2.93 -0.29 0.92
H -1.95 -0.01 0.26
H 1.57 0.83 -0.61
H 0.22 -0.71 1.43
H -0.53 -2.92 -1.08
H -0.21 2.52 0.26
O -0.56 -2.31 -0.32
N 1.39 0.66 0.38
C 0.23 -0.21 0.46
C 0.24 -1.28 -0.63
C -1.10 1.91 0.20
C -1.05 0.59 0.30
O 0.87 -1.20 -1.65
SMILES: C=C[C@H](NBr)C(=O)O

19
C6H9NO3
H 2.86 1.82 -0.17
C -0.64 -0.94 -0.79
C -1.77 -0.92 -1.49
H -2.66 -0.44 -1.10
C -0.28 -1.41 1.59
N 0.60 0.63 0.71
C 0.69 1.60 -0.30
H 0.25 -1.41 -1.18
O 1.34 1.27 -1.55
C 1.97 2.20 -0.65
O 0.80 -1.79 1.96
H -1.20 -2.68 2.60
H -0.22 2.17 -0.43
H -1.83 -1.37 -2.46
C -0.51 -0.31 0.58
H 2.02 3.22 -1.00
H 1.47 0.12 0.85
H -1.44 0.20 0.83
O -1.44 -1.96 2.00
SMILES: C=C[C@H](N[C@H]1CO1)C(=O)O

16
C4H8N2O2
H 2.49 -0.44 -1.40
H -1.58 1.26 1.85
C 0.77 -1.18 -0.44
O -0.76 1.09 -1.86
H -1.61 1.25 -2.29
N -0.02 0.03 1.50
C -1.02 0.48 -0.69
C 0.24 0.12 0.08
H -0.68 -0.73 1.65
H 0.97 0.92 -0.09
H 2.21 -2.26 -1.52
N -0.57 1.26 1.96
C 1.88 -1.30 -1.16
H -0.35 1.35 2.94
O -2.14 0.23 -0.32
H 0.17 -2.06 -0.21
SMILES: C=C[C@H](NN)C(=O)O

19
C5H9NO3S
H 1.44 1.12 1.32
H 0.60 0.80 -0.58
C 1.02 -2.29 -0.44
C 0.79 0.94 2.17
C 0.76 -1.23 -1.19
H 1.15 -1.16 -2.20
H -1.54 1.84 -0.70
H 0.63 -2.38 0.56
O -1.11 2.20 0.95
H 1.64 -3.09 -0.81
C -0.06 -0.05 -0.75
S -0.91 0.90 1.63
O -1.76 1.48 -1.59
O -1.10 -0.17 -2.92
H 1.03 -0.00 2.65
N -0.77 -0.31 0.50
H 0.87 1.77 2.87
C -1.02 0.40 -1.86
H -1.66 -0.78 0.38
SMILES: C=C[C@H](N[S@@](C)=O)C(=O)O

20
C6H8F3NO2
C -0.73 -0.00 -1.51
O -0.56 0.80 -2.58
H 1.71 -1.37 -1.05
F -3.01 0.50 0.30
H -0.84 -0.98 0.85
C -0.26 0.66 -0.23
H 1.58 1.13 0.75
C -2.10 0.49 1.30
F -2.04 1.75 1.74
H 2.69 -2.38 0.92
O -1.14 -1.13 -1.58
C 1.80 -0.79 -0.14
H 1.68 1.15 -1.02
C 1.28 0.61 -0.16
H -0.83 0.29 -3.35
N -0.83 0.03 0.94
F -2.60 -0.28 2.26
H 2.44 -0.82 1.87
C 2.34 -1.36 0.94
H -0.56 1.71 -0.25
SMILES: C=CC[C@H](NC(F)(F)F)C(=O)O